Heats of reaction (calculated, isolated molecules, 298.15 K, ±0.8 kcal/mol):

reaction	type	ΔH (kcal/mol)	ΔG (kcal/mol)	log10 K
Nc1nccc(CO)n1 + O[N+](=O)[O-] = Nc1nc(CO)cc([N+](=O)[O-])n1 + O	nitration of the aromatic ring with nitric acid	-27.3	-26.4	19.3
O=C(O)Cc1ccnc(-c2cccs2)n1 + CN = CNC(=O)Cc1ccnc(-c2cccs2)n1 + O	condensation of the acid with methylamine	-9.2	-8.8	6.4
O=C(O)Cc1ccncn1 + O[N+](=O)[O-] = O=C(O)Cc1cc([N+](=O)[O-])ncn1 + O	nitration of the aromatic ring with nitric acid	-25.9	-25.0	18.3
O=C(O)c1ccnc(C2CC2)n1 + ClCl = O=C(O)c1ccnc(C2(Cl)CC2)n1 + Cl	chlorination of a saturated carbon	-25.9	-24.9	18.3
O=C(O)c1ccnc(CCO)n1 + ClCl = O=C(O)c1nc(CCO)ncc1Cl + Cl	chlorination of the aromatic ring	-21.2	-21.3	15.6
O=C(O)c1nccc(Br)n1 + O[N+](=O)[O-] = O=C(O)c1nc(Br)cc([N+](=O)[O-])n1 + O	nitration of the aromatic ring with nitric acid	-23.4	-22.1	16.2
O=C(O)c1nccc(Cc2ccccc2)n1 + C = Cc1nccc(Cc2ccccc2)n1 + O=CO	exchange of groups with methane	3.5	0.4	-0.3
O=C(O)c1ncccn1 + ClCl = O=C(O)c1ncc(Cl)cn1 + Cl	chlorination of the aromatic ring	-26.7	-26.3	19.3
O=Cc1ccnc(Cc2ccccc2)n1 + O[N+](=O)[O-] = O=Cc1nc(Cc2ccccc2)ncc1[N+](=O)[O-] + O	nitration of the aromatic ring with nitric acid	-19.1	-17.6	12.9
O=Cc1nccc(C(F)(F)F)n1 + [H][H] = OCc1nccc(C(F)(F)F)n1	hydrogenation of the C=O bond	-23.3	-14.6	10.7
O=Cc1nccc(F)n1 + [H][H] = OCc1nccc(F)n1	hydrogenation of the C=O bond	-23.1	-14.5	10.6
O=[N+]([O-])c1ccc(-c2ccncn2)cc1 + O[N+](=O)[O-] = O=[N+]([O-])c1ccc(-c2cc([N+](=O)[O-])ncn2)cc1 + O	nitration of the aromatic ring with nitric acid	-25.9	-24.3	17.8